Calculated geometry (isolated molecules, Å, at the energy minimum):

26
C11H13BrO
C -0.97 -1.57 0.31
H -0.57 -2.58 0.44
H 2.15 0.52 1.99
Br 0.22 3.18 2.07
H -2.13 0.00 -1.60
C 1.09 0.45 2.25
H 1.41 0.98 -3.79
H -1.82 0.91 0.75
H 0.97 0.67 3.32
C -0.32 -0.91 -0.87
C -1.15 0.67 1.57
C 1.67 -0.36 -2.13
H -2.05 -1.67 0.14
C -0.44 0.58 -2.78
C 0.93 0.46 -2.98
O 0.64 -0.85 1.94
C 0.20 1.36 1.43
C 1.05 -1.04 -1.09
H 2.74 -0.48 -2.29
H 0.53 1.40 0.40
C -0.76 -0.82 1.62
H -1.31 -1.33 2.41
H -1.61 0.97 2.51
H 1.63 -1.67 -0.43
H -1.03 1.21 -3.44
C -1.06 -0.10 -1.74

Structure: Br[C@H]1CO[C@H](Cc2ccccc2)C1

26
C11H13BrO
O 1.79 -0.24 -1.17
C 0.17 1.49 -1.42
C -2.25 -0.44 1.90
H 2.11 2.36 -1.88
C -0.82 -1.04 0.04
C 1.53 2.05 -1.02
C 0.53 0.05 -1.81
H -1.42 -0.80 -2.00
H 0.95 -2.13 0.55
C -1.98 -0.44 0.54
H 0.71 -0.02 -2.89
C -0.51 -1.00 -1.43
H -0.29 2.04 -2.24
Br 1.42 3.60 0.14
H -1.57 -1.06 3.85
C 0.05 -1.66 0.93
C 2.16 0.85 -0.34
H -0.13 -1.97 -1.76
C -1.37 -1.05 2.79
H -3.15 0.03 2.28
H 3.24 0.90 -0.29
H -2.67 0.03 -0.14
H -0.49 1.50 -0.56
C -0.22 -1.66 2.30
H 0.47 -2.15 2.98
H 1.74 0.74 0.67

Structure: Br[C@H]1CO[C@@H](Cc2ccccc2)C1

16
C7H7NO
H 1.09 1.24 1.68
C 0.85 -1.96 2.06
N -0.79 1.09 -3.39
C 0.96 0.56 -0.40
C 0.72 -0.84 1.64
H 1.86 -0.00 -0.62
C -1.42 0.23 -0.04
H -1.83 -0.72 0.30
H -0.17 -1.09 -1.23
C -0.57 0.59 -2.37
C -0.29 -0.02 -1.08
C 0.55 0.51 1.07
H 0.96 -2.94 2.45
H -2.21 0.86 -0.42
H 1.10 1.60 -0.69
O -0.81 0.91 1.05

Structure: C#C[C@H]1C[C@H](C#N)CO1

18
C7H8O3
C -0.31 1.81 0.06
O 0.69 2.27 -0.42
H -2.34 -0.52 0.63
H 1.75 0.36 0.65
H -0.83 0.83 1.84
H -1.43 -0.28 -0.88
C 0.91 -0.21 1.04
C 1.35 -1.27 -2.30
C -0.42 0.55 0.88
H 1.09 -0.44 2.09
C 1.05 -1.40 -1.14
C 0.67 -1.51 0.27
H 1.17 -2.36 0.72
C -1.35 -0.49 0.20
H -1.39 3.17 -0.63
O -0.73 -1.74 0.41
H 1.63 -1.15 -3.32
O -1.52 2.38 -0.09

Structure: C#C[C@H]1C[C@@H](C(=O)O)CO1

19
C7H9NO2
O 1.15 0.60 -0.49
H 1.63 -2.86 -3.23
H -0.58 -1.19 1.62
H 1.59 -1.13 0.56
N -0.60 2.09 1.27
H -1.26 -1.47 -0.62
C 1.12 -0.15 0.72
C -0.97 -0.45 -0.40
O -1.73 0.73 2.69
C -0.37 -0.32 1.02
H 1.67 0.40 1.47
H -0.93 2.90 1.76
C -0.96 0.87 1.76
C 0.17 0.01 -1.34
H 0.10 2.17 0.56
H -0.14 0.78 -2.04
C 1.22 -2.05 -2.69
C 0.75 -1.11 -2.09
H -1.85 0.19 -0.52

Structure: C#C[C@H]1C[C@H](C(N)=O)CO1

19
C7H9NO2
H 0.67 2.07 -0.70
H -0.16 1.89 1.51
H -0.68 1.04 -1.16
C 1.19 -0.04 -0.78
C -0.19 0.94 0.97
C 0.19 1.11 -0.52
N -1.77 -0.89 0.74
C 0.90 -0.81 -1.99
H 0.58 -0.65 2.31
H 0.44 -1.95 -3.89
O 1.10 -0.90 0.35
C 0.65 -1.41 -3.00
H 2.21 0.35 -0.84
H -1.00 -1.43 0.39
C 0.88 -0.04 1.46
C -1.60 0.40 1.12
H -2.69 -1.28 0.79
O -2.51 1.09 1.54
H 1.80 0.50 1.71

Structure: C#C[C@H]1C[C@@H](C(N)=O)CO1